**Vibrations (computed, gas phase, harmonic)**

NN[C@H]1[C@H]2S[C@H](S)C[C@H]2CNC[C@@H]1/C=N\c1cnn[nH]1, C11H19N7S2

Vibrational wavenumbers, cm⁻¹: 21, 35, 68, 82, 88, 111, 121, 129, 156, 179, 211, 220, 243, 261, 266, 276, 291, 313, 336, 361, 391, 407, 438, 497, 518, 544, 576, 582, 624, 637, 666, 690, 694, 720, 728, 738, 744, 777, 818, 840, 870, 886, 917, 921, 930, 952, 980, 986, 989, 1008, 1051, 1052, 1068, 1086, 1098, 1106, 1137, 1151, 1164, 1173, 1182, 1194, 1199, 1207, 1219, 1232, 1252, 1259, 1278, 1300, 1306, 1310, 1324, 1348, 1367, 1368, 1380, 1392, 1395, 1406, 1409, 1421, 1428, 1455, 1480, 1486, 1500, 1510, 1512, 1572, 1671, 1689, 2670, 2947, 3024, 3030, 3037, 3038, 3069, 3077, 3089, 3092, 3094, 3097, 3103, 3268, 3446, 3461, 3545, 3579, 3655
Zero-point energy: 202.0 kcal/mol
Entropy at 298.15 K (vibrations below 60 cm^-1 counted as 60): 585.1 J/(mol K)
Rotational constants (GHz): 0.474, 0.171, 0.156

NN[C@H]1[C@H]2S[C@H](S)C[C@@H]2CNC[C@H]1/C=N/c1cnn[nH]1, C11H19N7S2

Vibrational wavenumbers, cm⁻¹: 22, 33, 45, 50, 93, 115, 128, 141, 149, 169, 188, 200, 214, 243, 276, 288, 306, 309, 347, 356, 389, 393, 425, 440, 465, 496, 542, 546, 594, 656, 665, 680, 722, 722, 766, 779, 810, 820, 834, 841, 868, 878, 897, 917, 940, 956, 980, 987, 1005, 1025, 1048, 1062, 1080, 1084, 1096, 1111, 1121, 1136, 1139, 1152, 1176, 1187, 1198, 1223, 1228, 1235, 1258, 1274, 1283, 1313, 1314, 1322, 1324, 1329, 1345, 1361, 1365, 1371, 1393, 1397, 1402, 1408, 1434, 1459, 1479, 1490, 1495, 1501, 1528, 1594, 1672, 1690, 2706, 2941, 2981, 3011, 3024, 3026, 3063, 3064, 3072, 3077, 3086, 3101, 3110, 3274, 3472, 3498, 3564, 3564, 3663
Zero-point energy: 201.7 kcal/mol
Entropy at 298.15 K (vibrations below 60 cm^-1 counted as 60): 592.3 J/(mol K)
Rotational constants (GHz): 0.877, 0.118, 0.110

NN[C@H]1[C@H]2S[C@H](S)C[C@@H]2CNC[C@H]1/C=N\c1cnn[nH]1, C11H19N7S2

Vibrational wavenumbers, cm⁻¹: 28, 49, 62, 88, 101, 112, 137, 154, 167, 181, 207, 230, 251, 268, 287, 302, 316, 330, 346, 355, 383, 401, 428, 440, 471, 548, 557, 581, 644, 651, 662, 687, 722, 741, 790, 796, 809, 821, 831, 840, 874, 890, 908, 921, 950, 965, 989, 994, 1006, 1036, 1045, 1055, 1063, 1069, 1095, 1098, 1114, 1127, 1138, 1164, 1179, 1202, 1206, 1229, 1236, 1248, 1259, 1278, 1297, 1305, 1311, 1314, 1330, 1332, 1343, 1364, 1370, 1379, 1387, 1393, 1407, 1426, 1440, 1446, 1484, 1495, 1507, 1509, 1517, 1597, 1658, 1691, 2694, 2922, 2950, 3019, 3028, 3043, 3056, 3063, 3069, 3078, 3088, 3099, 3180, 3283, 3397, 3463, 3484, 3562, 3569
Zero-point energy: 202.2 kcal/mol
Entropy at 298.15 K (vibrations below 60 cm^-1 counted as 60): 578.5 J/(mol K)
Rotational constants (GHz): 0.639, 0.157, 0.138

NN[C@H]1[C@H]2S[C@@H](S)C[C@H]2CNC[C@H]1/C=N\c1cnn[nH]1, C11H19N7S2

Vibrational wavenumbers, cm⁻¹: 21, 30, 47, 65, 85, 105, 127, 135, 170, 177, 184, 207, 219, 250, 265, 274, 294, 312, 328, 348, 392, 396, 429, 473, 496, 515, 548, 599, 615, 630, 657, 680, 700, 706, 726, 743, 781, 800, 822, 828, 858, 896, 903, 921, 942, 959, 985, 1001, 1014, 1046, 1055, 1065, 1075, 1079, 1098, 1110, 1120, 1151, 1152, 1162, 1184, 1189, 1205, 1208, 1224, 1225, 1246, 1281, 1288, 1303, 1311, 1324, 1329, 1349, 1357, 1364, 1373, 1378, 1393, 1399, 1409, 1424, 1435, 1450, 1480, 1490, 1499, 1512, 1514, 1577, 1670, 1691, 2689, 2931, 3011, 3021, 3030, 3036, 3046, 3066, 3079, 3089, 3099, 3104, 3151, 3291, 3433, 3446, 3535, 3576, 3657
Zero-point energy: 201.8 kcal/mol
Entropy at 298.15 K (vibrations below 60 cm^-1 counted as 60): 592.0 J/(mol K)
Rotational constants (GHz): 0.464, 0.171, 0.150

NNC1[C@H](C=O)[C@H]1C=O, C5H8N2O2

Vibrational wavenumbers, cm⁻¹: 78, 94, 141, 161, 197, 218, 260, 278, 292, 435, 520, 692, 713, 762, 807, 868, 902, 999, 1002, 1013, 1042, 1064, 1082, 1115, 1129, 1194, 1250, 1298, 1321, 1382, 1417, 1423, 1450, 1547, 1676, 1728, 1768, 2963, 2968, 3175, 3196, 3202, 3453, 3487, 3582
Zero-point energy: 84.8 kcal/mol
Entropy at 298.15 K (vibrations below 60 cm^-1 counted as 60): 396.9 J/(mol K)
Rotational constants (GHz): 2.533, 1.201, 0.944